Calculated bonds broken and formed (isolated molecules, 298.15 K, bond dissociation enthalpies in kcal/mol, machine-learned potential, ±0.5 kcal/mol)

ClC(Cl)Oc1ccccc1 + O -> Oc1cccc(OC(Cl)Cl)c1 + [H][H]; broken C-H in ClC(Cl)Oc1ccccc1 113.0, O-H in O 118.6; formed C-O in Oc1cccc(OC(Cl)Cl)c1 111.4, H-H in [H][H] 104.1; ΔH 231.6 - 215.5 = 16.1 kcal/mol

ClCC(Cl)Cl + ClCl -> ClCCl + ClC(Cl)Cl; broken C-C in ClCC(Cl)Cl 84.0, Cl-Cl in ClCl 57.8; formed C-Cl in ClCCl 78.8, C-Cl in ClC(Cl)Cl 74.1; ΔH 141.8 - 152.9 = -11.1 kcal/mol